## Calculated conformers of C1CNC[C@H]2CC[C@H]3NC[C@@]23SC1 (gas phase, atoms numbered as in the SMILES, hydrogens last, ±0.4 kJ/mol)

| conformer | shape | ΔE (kJ/mol) |
| --- | --- | --- |
| 1 | differs in other angles | 0.0 |
| 2 | differs in other angles | 8.5 |
| 3 | differs in other angles | 11.3 |
| 4 | differs in other angles | 14.7 |
| 5 | differs in other angles | 16.1 |